# Reaction enthalpies from bond strengths (calculated, gas phase, 298.15 K, bond dissociation enthalpies in kJ/mol, from a machine-learned potential, ±2 kJ/mol)

C#CCC1CC=CCC1 + CCl → C#CCC + ClC1CC=CCC1
Broken: C-C in C#CCC1CC=CCC1 328, C-Cl in CCl 350
Formed: C-C in C#CCC 330, C-Cl in ClC1CC=CCC1 359
ΔH = 678 - 689 = -11 kJ/mol